Vibrations of C=Cc1cccc(CCC[C@H]2[C@H]3C[C@H](N(C)C)S[C@@H]23)c1N(C)C, C20H30N2S (calculated, isolated molecules, harmonic)

Frequencies (harmonic, cm-1): 11, 19, 33, 37, 59, 72, 72, 100, 111, 130, 158, 172, 182, 184, 195, 203, 217, 246, 255, 262, 276, 276, 302, 313, 345, 370, 375, 381, 415, 430, 463, 484, 503, 521, 527, 551, 555, 582, 586, 608, 660, 699, 719, 753, 778, 782, 783, 790, 802, 834, 847, 873, 919, 927, 933, 944, 971, 974, 982, 989, 1003, 1014, 1024, 1048, 1057, 1070, 1072, 1079, 1091, 1092, 1101, 1113, 1120, 1123, 1126, 1166, 1173, 1178, 1184, 1185, 1207, 1224, 1228, 1242, 1252, 1256, 1265, 1284, 1286, 1296, 1313, 1323, 1325, 1329, 1336, 1354, 1368, 1371, 1392, 1400, 1438, 1445, 1446, 1448, 1465, 1469, 1479, 1483, 1488, 1488, 1492, 1495, 1496, 1501, 1502, 1505, 1512, 1512, 1526, 1533, 1622, 1634, 1676, 2957, 2970, 2975, 2987, 3027, 3036, 3037, 3054, 3059, 3060, 3069, 3078, 3081, 3087, 3088, 3095, 3107, 3113, 3115, 3122, 3129, 3133, 3149, 3164, 3170, 3178, 3184, 3186, 3201, 3241
Zero-point energy: 1220.9 kJ/mol
Entropy at 298.15 K (vibrations below 60 cm^-1 counted as 60): 683.7 J/(mol K)
Rotational constants (GHz): 0.562, 0.095, 0.092